# Calculated enthalpies of isomers (isolated molecules, 298.15 K, ±2 kJ/mol)

## C6H6FN

isomer	relative enthalpy (kJ/mol)
Cc1ccnc(F)c1	0.0
Nc1cccc(F)c1	3.2
FCc1ccccn1	34.0
CC#C[C@H](C#N)CF	220.9

## C10H12O3S

isomer	relative enthalpy (kJ/mol)
CCCC(=O)OC(=O)Cc1cccs1	0.0
COC(=O)COc1cccc(SC)c1	73.1
COC(=O)Cc1cccc([S@](C)=O)c1	86.4
O=C(/C=C/[C@H](O)c1cccs1)CCO	137.8
COc1ccc(S(=O)(=O)C2CC2)cc1	189.0